Torsional energies of CC#Cc1cc(-c2ccc(C)cc2)no1, calculated (gas phase, the rest relaxed at each angle, atoms numbered as in the SMILES, hydrogens last, ±0.1 kcal/mol)

C5-C6-C7-C8 angle (degrees): relative energy (kcal/mol)
- -150: 0.3
- -120: 1.9
- -90: 3.3
- -60: 1.9
- -30: 0.2
- 0: 0.0
- 30: 0.2
- 60: 1.9
- 90: 3.3
- 120: 1.9
- 150: 0.3
- 180: 0.0